Calculated bond strengths (isolated molecules, 298.15 K, from a machine-learned potential, ±1.9 kJ/mol):

Nc1cnccc1Cl:

bond	radicals formed	bond dissociation enthalpy (kJ/mol)
C-H	Nc1cnc[c]c1Cl + [H]	478
C-H	Nc1cn[c]cc1Cl + [H]	455
C-N	[NH2] + Clc1[c]cncc1	449
C-H	Nc1[c]nccc1Cl + [H]	445
C-Cl	Nc1[c]ccnc1 + [Cl]	409
N-H	[NH]c1cnccc1Cl + [H]	385

C=CC(OC=N)[N+](=O)[O-]:

bond	radicals formed	bond dissociation enthalpy (kJ/mol)
C-H	[CH]=CC(OC=N)[N+](=O)[O-] + [H]	471
C-H	C=[C]C(OC=N)[N+](=O)[O-] + [H]	466
C-H	C=CC(O[C]=N)[N+](=O)[O-] + [H]	433
C-C	[CH]=C + N=CO[CH][N+](=O)[O-]	424
N-H	C=CC(OC=[N])[N+](=O)[O-] + [H]	424
C-O	C=CC([O])[N+](=O)[O-] + [CH]=N	414
C-H	C=C[C](OC=N)[N+](=O)[O-] + [H]	361
C-O	C=C[CH][N+](=O)[O-] + N=C[O]	274
C-N	C=C[CH]OC=N + O=[N+][O-]	186

Oc1cccc(F)n1:

bond	radicals formed	bond dissociation enthalpy (kJ/mol)
C-F	Oc1ccc[c]n1 + [F]	531
C-H	Oc1cc[c]c(F)n1 + [H]	488
C-H	Oc1[c]ccc(F)n1 + [H]	487
C-O	[OH] + Fc1ccc[c]n1	485
C-H	Oc1c[c]cc(F)n1 + [H]	474
O-H	[O]c1cccc(F)n1 + [H]	399